## Computed heats of reaction (gas phase, 298.15 K, ±2 kJ/mol)

| reaction | type | heat of reaction (kJ/mol) | ΔG (kJ/mol) | log10 K |
| --- | --- | --- | --- | --- |
| CC(Br)(CN)CBr → C=C(C)CN + bromine (BrBr) | reverse of the addition of bromine to the C=C bond | 130 | 80 | -14.1 |
| CC(C)CN → C=C(C)CN + hydrogen ([H][H]) | reverse of the hydrogenation of the C=C bond | 118 | 81 | -14.2 |
| CCC1CCCCC1S → C=CC1CCCCC1S + hydrogen ([H][H]) | reverse of the hydrogenation of the C=C bond | 121 | 86 | -15.1 |
| C=CC1CCC(Cl)CC1S + hydrogen chloride (Cl) → C=CC1CCCCC1S + chlorine (ClCl) | reverse of the chlorination of a saturated carbon | 132 | 130 | -22.8 |